## Conformers, calculated (isolated molecules, atoms numbered as in the SMILES, hydrogens last, ±0.1 kcal/mol)

### O=S(=O)(Nc1nsnc1B(O)O)[C@@H]1CC[C@@H]2SCCC[C@@H]21

conformer,shape,energy above the lowest (kcal/mol)
1,O1-S2-N4-C5 -40°; S2-N4-C5-N6 -31°; N8-C9-B10-O11 -179°; C9-B10-O11-H23 -179°; C9-B10-O12-H24 0°; C15 on C16 axial; C13 on C21 equatorial; hydrogen bond N4-H···O11 2.13 Å,0.00
2,O1-S2-N4-C5 22°; S2-N4-C5-N6 37°; N8-C9-B10-O11 178°; C9-B10-O11-H23 179°; C9-B10-O12-H24 0°; hydrogen bond N4-H···O11 2.11 Å,5.25
3,O1-S2-N4-C5 23°; S2-N4-C5-N6 39°; N8-C9-B10-O11 178°; C9-B10-O11-H23 178°; C9-B10-O12-H24 180°; hydrogen bond N4-H···O11 2.04 Å,11.35

### O=S(=O)(Nc1occ2ccccc12)c1ccco1

conformer,shape,energy above the lowest (kcal/mol)
1,O1-S2-N4-C5 -169°; S2-N4-C5-O6 97°; O1-S2-C14-C15 -142°,0.00
2,O1-S2-N4-C5 -171°; S2-N4-C5-O6 96°; O1-S2-C14-C15 -139°,0.00
3,O1-S2-N4-C5 -45°; S2-N4-C5-O6 95°; O1-S2-C14-C15 4°,0.57
4,O1-S2-N4-C5 -170°; S2-N4-C5-O6 97°; O1-S2-C14-C15 10°,1.05

### O=S(=O)(c1[nH]c(C(F)F)c2c1CC2)[C@@H]1C[C@@H]2CC[C@@H](OCS)[C@@H]2C1

conformer,shape,energy above the lowest (kcal/mol)
1,O1-S2-C4-N5 147°; N5-C6-C7-F8 78°; O1-S2-C14-C15 -68°; C18-C19-O20-C21 -81°; C19-O20-C21-S22 -72°,0.00
2,O1-S2-C4-N5 146°; N5-C6-C7-F8 -34°; O1-S2-C14-C15 172°; C18-C19-O20-C21 -178°; C19-O20-C21-S22 66°,0.24
3,O1-S2-C4-N5 160°; N5-C6-C7-F8 28°; O1-S2-C14-C15 -177°; C18-C19-O20-C21 -116°; C19-O20-C21-S22 64°,0.27
4,O1-S2-C4-N5 152°; N5-C6-C7-F8 71°; O1-S2-C14-C15 175°; C18-C19-O20-C21 -175°; C19-O20-C21-S22 68°,0.37
5,O1-S2-C4-N5 -12°; N5-C6-C7-F8 102°; O1-S2-C14-C15 -178°; C18-C19-O20-C21 -171°; C19-O20-C21-S22 68°,0.74

### O=S(=O)(c1[nH]c(C(F)F)c2c1CC2)[C@@H]1C[C@@H]2CC[C@@H](OCS)[C@H]2C1

conformer,shape,energy above the lowest (kcal/mol)
1,O1-S2-C4-N5 144°; N5-C6-C7-F8 -36°; O1-S2-C14-C15 178°; C18-C19-O20-C21 -158°; C19-O20-C21-S22 74°,0.00
2,O1-S2-C4-N5 -145°; N5-C6-C7-F8 -72°; O1-S2-C14-C15 70°; C18-C19-O20-C21 -157°; C19-O20-C21-S22 74°,0.70
3,O1-S2-C4-N5 12°; N5-C6-C7-F8 137°; O1-S2-C14-C15 -173°; C18-C19-O20-C21 -80°; C19-O20-C21-S22 -72°,0.90
4,O1-S2-C4-N5 8°; N5-C6-C7-F8 17°; O1-S2-C14-C15 69°; C18-C19-O20-C21 -80°; C19-O20-C21-S22 -72°,0.91
5,O1-S2-C4-N5 18°; N5-C6-C7-F8 76°; O1-S2-C14-C15 -171°; C18-C19-O20-C21 -111°; C19-O20-C21-S22 68°,1.56

### O=S(=O)(c1[nH]c(C(F)F)c2c1CC2)[C@@H]1C[C@@H]2CC[C@H](OCS)[C@@H]2C1

conformer,shape,energy above the lowest (kcal/mol)
1,O1-S2-C4-N5 152°; N5-C6-C7-F8 -31°; O1-S2-C14-C15 179°; C18-C19-O20-C21 75°; C19-O20-C21-S22 71°,0.00
2,O1-S2-C4-N5 -16°; N5-C6-C7-F8 -73°; O1-S2-C14-C15 175°; C18-C19-O20-C21 59°; C19-O20-C21-S22 65°,1.68
3,O1-S2-C4-N5 152°; N5-C6-C7-F8 88°; O1-S2-C14-C15 177°; C18-C19-O20-C21 67°; C19-O20-C21-S22 160°,1.75
4,O1-S2-C4-N5 -144°; N5-C6-C7-F8 76°; O1-S2-C14-C15 -49°; C18-C19-O20-C21 147°; C19-O20-C21-S22 70°,1.93
5,O1-S2-C4-N5 -15°; N5-C6-C7-F8 -73°; O1-S2-C14-C15 -71°; C18-C19-O20-C21 72°; C19-O20-C21-S22 70°,2.07

### O=S(=O)(c1c(O)ncc(Cl)c1Cl)[C@@H]1CC[C@@H]2OCCC[C@@H]2C1

conformer,shape,energy above the lowest (kcal/mol)
1,O1-S2-C4-C5 4°; C4-C5-O6-H23 -2°; O1-S2-C13-C14 61°; hydrogen bond O6-H···O1 1.67 Å,0.00
2,O1-S2-C4-C5 5°; C4-C5-O6-H23 -3°; O1-S2-C13-C14 72°; hydrogen bond O6-H···O1 1.67 Å,0.27
3,O1-S2-C4-C5 -134°; C4-C5-O6-H23 3°; O1-S2-C13-C14 -176°; hydrogen bond O6-H···O3 1.67 Å,0.31
4,O1-S2-C4-C5 151°; C4-C5-O6-H23 -9°; O1-S2-C13-C14 177°; hydrogen bond O6-H···O3 1.68 Å,1.80